Calculated positions (Å), relaxed molecules. Atoms in the order of the SMILES, hydrogens last

## C=CCc1ncccc1Br

atom x y z
C1 2.142 -2.331 -0.171
C2 1.441 -1.518 0.616
C3 1.466 -0.019 0.521
C4 0.086 0.514 0.246
N5 -0.645 0.836 1.321
C6 -1.893 1.273 1.148
C7 -2.487 1.424 -0.097
C8 -1.744 1.096 -1.221
C9 -0.449 0.634 -1.040
Br10 0.563 0.173 -2.566
H11 2.792 -1.941 -0.942
H12 2.083 -3.405 -0.062
H13 0.787 -1.930 1.377
H14 1.783 0.407 1.472
H15 2.164 0.292 -0.255
H16 -2.437 1.516 2.051
H17 -3.500 1.784 -0.184
H18 -2.153 1.190 -2.215

Double bond: C1=C2
Aromatic bonds: C4:N5, C4:C9, N5:C6, C6:C7, C7:C8, C8:C9

## N#CC[C@H]1C(=O)NC(=O)[C@H]1C=O

atom x y z
N1 0.642 1.653 -2.087
C2 0.229 0.588 -1.902
C3 -0.282 -0.736 -1.550
C4 -0.118 -0.994 -0.044
C5 1.377 -1.012 0.272
O6 2.184 -1.795 -0.153
N7 1.651 0.067 1.090
C8 0.545 0.819 1.437
O9 0.551 1.834 2.079
C10 -0.674 0.094 0.888
C11 -1.721 1.043 0.335
O12 -2.607 0.665 -0.390
H13 -1.330 -0.793 -1.831
H14 0.281 -1.493 -2.096
H15 -0.529 -1.976 0.173
H16 2.590 0.324 1.352
H17 -1.150 -0.372 1.756
H18 -1.639 2.087 0.669

Double bonds: C5=O6, C8=O9, C11=O12
Triple bond: N1#C2

## CSCO[SiH2]C(N)=O

atom x y z
C1 -1.821 -1.851 -0.725
S2 -1.571 -0.875 0.770
C3 0.169 -1.261 1.046
O4 1.012 -0.797 0.023
Si5 1.854 0.619 0.085
C6 0.868 2.202 -0.269
N7 -0.476 2.225 -0.393
O8 1.575 3.199 -0.378
H9 -2.839 -1.671 -1.059
H10 -1.695 -2.909 -0.511
H11 -1.124 -1.538 -1.497
H12 0.275 -2.344 1.103
H13 0.421 -0.829 2.017
H14 2.417 0.786 1.438
H15 2.889 0.524 -0.947
H16 -1.025 1.406 -0.183
H17 -0.930 3.116 -0.519

Double bond: C6=O8

## COC[C@H]1CC[C@@H](O)C1

atom x y z
C1 0.944 -0.899 2.709
O2 0.599 -0.485 1.407
C3 -0.639 0.203 1.372
C4 -0.969 0.559 -0.062
C5 0.094 1.483 -0.705
C6 0.334 0.905 -2.101
C7 0.184 -0.599 -1.889
O8 1.335 -1.157 -1.278
C9 -1.047 -0.683 -0.986
H10 0.197 -1.589 3.110
H11 1.904 -1.402 2.648
H12 1.027 -0.040 3.381
H13 -1.421 -0.439 1.797
H14 -0.568 1.107 1.990
H15 -1.938 1.060 -0.042
H16 -0.225 2.523 -0.726
H17 1.017 1.433 -0.126
H18 -0.439 1.248 -2.793
H19 1.306 1.159 -2.517
H20 0.048 -1.139 -2.825
H21 1.277 -0.989 -0.328
H22 -1.946 -0.633 -1.602
H23 -1.072 -1.622 -0.434